# Electron affinities of radicals, calculated (isolated molecules, 298.15 K, ±0.02 eV)

radical,anion,electron affinity (eV)
O=C1[CH]CC(C(F)(F)F)O1,O=C1[CH-]CC(C(F)(F)F)O1,2.176